Bond lengths and angles, calculated (gas phase, atoms numbered as in the SMILES, hydrogens last)

NC(=O)c1cccc(/C=C/B(O)O)c1

bond,length (Å)
N1-C2,1.366
C2=O3,1.216
C2-C4,1.497
C4:C5,1.397
C5:C6,1.389
C6:C7,1.389
C7:C8,1.398
C8-C9,1.467
C9=C10,1.344
C10-B11,1.555
B11-O12,1.362
B11-O13,1.369
C8:C14,1.396
C14:C4,1.389

angle,value (degrees)
N1-C2-O3,121.9
N1-C2-C4,116.1
O3-C2-C4,121.9
C2-C4-C5,123.0
C2-C4-C14,117.1
C5-C4-C14,119.9
C4-C5-C6,119.7
C5-C6-C7,120.0
C6-C7-C8,121.0
C7-C8-C9,118.9
C7-C8-C14,118.4
C9-C8-C14,122.7
C8-C9-C10,127.0
C9-C10-B11,121.5

NC(=O)c1cccc(/C=C\Br)c1

bond,length (Å)
N1-C2,1.364
C2=O3,1.216
C2-C4,1.497
C4:C5,1.393
C5:C6,1.388
C6:C7,1.389
C7:C8,1.398
C8-C9,1.467
C9=C10,1.334
C10-Br11,1.885
C8:C12,1.397
C12:C4,1.392

angle,value (degrees)
N1-C2-O3,122.1
N1-C2-C4,116.1
O3-C2-C4,121.8
C2-C4-C5,117.6
C2-C4-C12,122.4
C5-C4-C12,120.1
C4-C5-C6,119.8
C5-C6-C7,120.1
C6-C7-C8,120.9
C7-C8-C9,118.3
C7-C8-C12,118.6
C9-C8-C12,123.1
C8-C9-C10,130.5
C9-C10-Br11,126.6

NC(=O)c1cccc(/C=C/C(F)F)c1

bond,length (Å)
N1-C2,1.365
C2=O3,1.216
C2-C4,1.497
C4:C5,1.392
C5:C6,1.393
C6:C7,1.385
C7:C8,1.400
C8-C9,1.466
C9=C10,1.335
C10-C11,1.483
C11-F12,1.362
C11-F13,1.362
C8:C14,1.393
C14:C4,1.393

angle,value (degrees)
N1-C2-O3,122.1
N1-C2-C4,116.2
O3-C2-C4,121.7
C2-C4-C5,123.2
C2-C4-C14,117.2
C5-C4-C14,119.6
C4-C5-C6,119.8
C5-C6-C7,120.3
C6-C7-C8,120.5
C7-C8-C9,122.6
C7-C8-C14,118.7
C9-C8-C14,118.7
C8-C9-C10,126.4
C9-C10-C11,121.2

NC(=O)c1cccc(/C=C\C(F)F)c1

bond,length (Å)
N1-C2,1.361
C2=O3,1.217
C2-C4,1.499
C4:C5,1.393
C5:C6,1.389
C6:C7,1.389
C7:C8,1.397
C8-C9,1.471
C9=C10,1.338
C10-C11,1.488
C11-F12,1.357
C11-F13,1.372
C8:C14,1.397
C14:C4,1.393

angle,value (degrees)
N1-C2-O3,122.1
N1-C2-C4,116.5
O3-C2-C4,121.5
C2-C4-C5,117.5
C2-C4-C14,122.8
C5-C4-C14,119.7
C4-C5-C6,120.0
C5-C6-C7,120.2
C6-C7-C8,120.5
C7-C8-C9,119.9
C7-C8-C14,118.8
C9-C8-C14,121.3
C8-C9-C10,126.0
C9-C10-C11,124.4

NC(=O)c1cccc(/C=C/CCO)c1

bond,length (Å)
N1-C2,1.366
C2=O3,1.216
C2-C4,1.497
C4:C5,1.397
C5:C6,1.388
C6:C7,1.389
C7:C8,1.398
C8-C9,1.469
C9=C10,1.339
C10-C11,1.495
C11-C12,1.526
C12-O13,1.415
C8:C14,1.397
C14:C4,1.389

angle,value (degrees)
N1-C2-O3,121.9
N1-C2-C4,116.2
O3-C2-C4,121.9
C2-C4-C5,123.0
C2-C4-C14,117.0
C5-C4-C14,120.0
C4-C5-C6,119.6
C5-C6-C7,120.1
C6-C7-C8,121.1
C7-C8-C9,118.9
C7-C8-C14,118.3
C9-C8-C14,122.8
C8-C9-C10,126.4
C9-C10-C11,123.7

NC(=O)c1cccc(/C=C\OC(F)(F)F)c1

bond,length (Å)
N1-C2,1.364
C2=O3,1.217
C2-C4,1.499
C4:C5,1.394
C5:C6,1.387
C6:C7,1.389
C7:C8,1.399
C8-C9,1.463
C9=C10,1.333
C10-O11,1.387
O11-C12,1.349
C12-F13,1.331
C12-F14,1.332
C12-F15,1.318
C8:C16,1.401
C16:C4,1.392

angle,value (degrees)
N1-C2-O3,122.0
N1-C2-C4,116.4
O3-C2-C4,121.6
C2-C4-C5,117.2
C2-C4-C16,122.6
C5-C4-C16,120.2
C4-C5-C6,119.7
C5-C6-C7,120.0
C6-C7-C8,121.1
C7-C8-C9,117.7
C7-C8-C16,118.3
C9-C8-C16,124.0
C8-C9-C10,130.3
C9-C10-O11,122.0